Computed conformers (gas phase, atoms numbered as in the SMILES, hydrogens last, from a machine-learned potential, ±0.1 kcal/mol):

C=C[C@@H](CC(=O)O)S/C=C/CC(C)=O:

conformer	shape	relative energy (kcal/mol)
1	C1-C2-C3-C4 117°; C2-C3-C4-C5 -179°; C3-C4-C5-O6 62°; C4-C5-O7-H21 167°; C2-C3-S8-C9 161°; hydrogen bond O7-H···O14 1.84 Å	0.00
2	C1-C2-C3-C4 -15°; C2-C3-C4-C5 180°; C3-C4-C5-O6 -125°; C4-C5-O7-H21 -179°; C2-C3-S8-C9 -61°	2.62
3	C1-C2-C3-C4 122°; C2-C3-C4-C5 -70°; C3-C4-C5-O6 -31°; C4-C5-O7-H21 177°; C2-C3-S8-C9 62°	4.11
4	C1-C2-C3-C4 126°; C2-C3-C4-C5 -59°; C3-C4-C5-O6 122°; C4-C5-O7-H21 179°; C2-C3-S8-C9 63°	4.13
5	C1-C2-C3-C4 122°; C2-C3-C4-C5 -166°; C3-C4-C5-O6 38°; C4-C5-O7-H21 -178°; C2-C3-S8-C9 68°	4.99

C=C[C@@H](CC(=O)O)S/C=C\CC(C)=O:

conformer	shape	relative energy (kcal/mol)
1	C1-C2-C3-C4 -6°; C2-C3-C4-C5 -176°; C3-C4-C5-O6 65°; C4-C5-O7-H21 168°; C2-C3-S8-C9 154°; hydrogen bond O7-H···O14 2.01 Å	0.00
2	C1-C2-C3-C4 -10°; C2-C3-C4-C5 -168°; C3-C4-C5-O6 32°; C4-C5-O7-H21 -177°; C2-C3-S8-C9 -62°	1.80
3	C1-C2-C3-C4 126°; C2-C3-C4-C5 -167°; C3-C4-C5-O6 32°; C4-C5-O7-H21 -178°; C2-C3-S8-C9 66°	2.16
4	C1-C2-C3-C4 125°; C2-C3-C4-C5 -59°; C3-C4-C5-O6 122°; C4-C5-O7-H21 180°; C2-C3-S8-C9 63°	2.26
5	C1-C2-C3-C4 122°; C2-C3-C4-C5 -61°; C3-C4-C5-O6 126°; C4-C5-O7-H21 180°; C2-C3-S8-C9 63°	2.62

Cc1cccc(S(=O)(=O)NCF)c1:

conformer	shape	relative energy (kcal/mol)
1	C5-C6-S7-O8 22°; C6-S7-N10-C11 -76°; S7-N10-C11-F12 79°	0.00
2	C5-C6-S7-O8 -23°; C6-S7-N10-C11 -75°; S7-N10-C11-F12 80°	0.11
3	C5-C6-S7-O8 22°; C6-S7-N10-C11 75°; S7-N10-C11-F12 -80°	0.12